Geometry (calculated, isolated molecules, Å, at the energy minimum)

**CN(O)[C@H]1[C@H](Br)C[C@@H]1Cl, C5H9BrClNO**

18
CN(O)[C@H]1[C@H](Br)C[C@@H]1Cl C5H9BrClNO
H 0.58 -1.55 -2.16
Br -3.15 0.90 0.13
C -1.30 0.72 0.67
C -0.42 1.98 0.66
O 0.35 -1.63 1.09
H 0.99 -2.89 -1.07
H 1.31 0.67 0.99
Cl 1.84 1.74 -1.02
C 0.72 1.07 0.18
H -0.72 2.67 -0.12
N -0.14 -1.36 -0.23
H -0.29 2.51 1.60
H -0.62 0.31 -1.34
C 0.89 -1.81 -1.15
H 1.86 -1.34 -0.94
C -0.34 0.06 -0.32
H -1.31 0.22 1.63
H -0.27 -2.28 1.42

Rotational constants (GHz): 1.286, 0.562, 0.443

**CN(O)C[C@@H]1C[C@](F)(Cl)CO1, C6H11ClFNO2**

22
CN(O)C[C@@H]1C[C@](F)(Cl)CO1 C6H11ClFNO2
O 1.62 -1.14 -1.30
Cl -1.24 3.65 0.01
C -1.14 0.93 0.49
H -1.01 -1.82 0.48
H 1.82 -0.30 -0.87
C -0.03 -1.36 0.32
H 0.73 -2.01 0.77
H 0.11 -2.37 -2.85
H 1.49 2.62 1.42
H -2.12 0.77 0.94
F -0.79 2.48 2.22
C 0.93 2.10 0.64
H 0.40 -3.33 -1.38
C -0.57 2.27 0.88
N 0.19 -1.24 -1.11
H -0.14 -0.14 2.07
C -0.14 -2.48 -1.80
C -0.05 -0.00 0.99
H 1.21 2.47 -0.34
H -1.21 -2.65 -1.70
H -1.21 0.86 -0.60
O 1.17 0.70 0.70

Rotational constants (GHz): 1.940, 0.499, 0.482